Calculated vibrations (gas phase, harmonic):

CC(C)/C=C/[C@H]1C[C@H]1[SiH3], C8H16Si

Frequencies (harmonic, cm-1): 26, 57, 92, 128, 137, 193, 228, 233, 258, 292, 355, 360, 453, 496, 558, 588, 679, 724, 803, 846, 860, 881, 915, 931, 946, 964, 968, 969, 974, 993, 1015, 1031, 1081, 1122, 1134, 1138, 1176, 1210, 1218, 1284, 1313, 1334, 1347, 1383, 1400, 1416, 1419, 1494, 1496, 1498, 1508, 1516, 1720, 2240, 2242, 2251, 3026, 3029, 3033, 3098, 3104, 3115, 3118, 3124, 3129, 3140, 3142, 3151, 3229
Zero-point energy: 564.2 kJ/mol
Entropy at 298.15 K (vibrations below 60 cm^-1 counted as 60): 443.9 J/(mol K)
Rotational constants (GHz): 2.238, 0.706, 0.590

CC(C)/C=C\[C@H]1C[C@H]1[SiH3], C8H16Si

Frequencies (harmonic, cm-1): 15, 23, 92, 130, 156, 196, 233, 247, 258, 312, 362, 363, 404, 550, 589, 618, 678, 721, 783, 807, 850, 876, 912, 930, 947, 955, 963, 967, 975, 988, 999, 1036, 1076, 1119, 1123, 1139, 1196, 1207, 1222, 1286, 1322, 1332, 1344, 1366, 1400, 1418, 1464, 1494, 1496, 1497, 1509, 1517, 1708, 2244, 2247, 2248, 3027, 3029, 3053, 3099, 3105, 3114, 3116, 3126, 3132, 3139, 3152, 3182, 3226
Zero-point energy: 564.7 kJ/mol
Entropy at 298.15 K (vibrations below 60 cm^-1 counted as 60): 441.7 J/(mol K)
Rotational constants (GHz): 2.551, 0.614, 0.556

C[C@H]1C[C@H]1/C=C/C#N, C7H9N

Frequencies (harmonic, cm-1): 76, 115, 115, 190, 251, 302, 340, 408, 438, 538, 575, 763, 826, 847, 886, 914, 980, 988, 1002, 1046, 1065, 1108, 1147, 1195, 1204, 1247, 1281, 1330, 1397, 1419, 1438, 1499, 1502, 1515, 1684, 2273, 3043, 3115, 3120, 3142, 3162, 3170, 3180, 3192, 3237
Zero-point energy: 372.4 kJ/mol
Entropy at 298.15 K (vibrations below 60 cm^-1 counted as 60): 377.2 J/(mol K)
Rotational constants (GHz): 5.239, 0.918, 0.839